Conformers of O[C@@H](/C=C/c1ccc(F)cc1)c1ccc(F)cc1, computed (gas phase, atoms numbered as in the SMILES, hydrogens last, from a machine-learned potential, ±0.4 kJ/mol)

| conformer | shape | relative energy (kJ/mol) |
| --- | --- | --- |
| 1 | H19-O1-C2-C3 51°; O1-C2-C3-C4 -118°; C3-C4-C5-C6 -170°; O1-C2-C12-C13 168° | 0.0 |
| 2 | H19-O1-C2-C3 53°; O1-C2-C3-C4 -117°; C3-C4-C5-C6 -11°; O1-C2-C12-C13 -4° | 0.4 |
| 3 | H19-O1-C2-C3 -171°; O1-C2-C3-C4 2°; C3-C4-C5-C6 166°; O1-C2-C12-C13 121° | 1.0 |
| 4 | H19-O1-C2-C3 -173°; O1-C2-C3-C4 2°; C3-C4-C5-C6 175°; O1-C2-C12-C13 120° | 1.1 |
| 5 | H19-O1-C2-C3 -83°; O1-C2-C3-C4 -1°; C3-C4-C5-C6 166°; O1-C2-C12-C13 -91° | 3.6 |